Calculated enthalpies of homolysis (isolated molecules, 298.15 K, ±2 kJ/mol)

CC(=O)CC=C=CCOc1ccccc1

bond  radicals formed                   enthalpy of homolysis (kJ/mol)
C-H   CC(=O)CC=C=CCOc1cc[c]cc1 + [H]    474.7
C-H   CC(=O)CC=C=CCOc1c[c]ccc1 + [H]    471.5
C-H   CC(=O)CC=C=CCOc1[c]cccc1 + [H]    470.7
C-O   CC(=O)CC=C=CC[O] + [c]1ccccc1     428.4
C-H   [CH2]C(=O)CC=C=CCOc1ccccc1 + [H]  408.2
C-H   CC(=O)CC=C=[C]COc1ccccc1 + [H]    372.6
C-H   CC(=O)C[C]=C=CCOc1ccccc1 + [H]    366.2
C-H   CC(=O)CC=C=C[CH]Oc1ccccc1 + [H]   360.0
C-C   [CH3] + O=[C]CC=C=CCOc1ccccc1     355.6
C-H   CC(=O)[CH]C=C=CCOc1ccccc1 + [H]   344.4
C-C   [CH]=C=CCC(C)=O + [CH2]Oc1ccccc1  324.2
C-C   [CH2]C(C)=O + [CH]=C=CCOc1ccccc1  311.1
C-C   C[C]=O + [CH2]C=C=CCOc1ccccc1     296.9
C-O   [CH2]C=C=CCC(C)=O + [O]c1ccccc1   228.2

CC(=O)CC=C=CO

bond  radicals formed          enthalpy of homolysis (kJ/mol)
C-H   [CH2]C(=O)CC=C=CO + [H]  404.1
C-H   CC(=O)CC=C=[C]O + [H]    402.4
C-H   CC(=O)C[C]=C=CO + [H]    358.7
O-H   CC(=O)CC=C=C[O] + [H]    355.4
C-C   [CH3] + O=[C]CC=C=CO     354.1
C-O   [CH]=C=CCC(C)=O + [OH]   351.6
C-H   CC(=O)[CH]C=C=CO + [H]   351.2
C-C   [CH2]C(C)=O + [CH]=C=CO  295.8
C-C   C[C]=O + [CH2]C=C=CO     291.8